Calculated positions (pm), relaxed positions (pm), forces (nN, ±0.014) and work on the way back, half of force times distance (zJ), distorted molecules. Atoms in the order of the SMILES, hydrogens last

COCc1cccc(C(=O)O)c1

22
positions, relaxed positions, forces, work
C -169.8 258.7 45.5 -180.1 258.5 46.7 -9.584 2.686 0.184 49
O -197.0 224.9 -98.0 -201.7 208.9 -83.9 2.537 -5.706 3.214 62
C -197.3 62.6 -101.4 -194.3 68.0 -88.9 0.352 5.491 -0.015 15
C -62.5 11.1 -77.5 -54.6 15.4 -67.0 2.299 11.315 -9.178 -15
C 69.1 70.3 -130.2 52.6 71.6 -136.8 -22.707 10.108 -7.279 218
C 179.9 27.4 -114.4 181.7 24.0 -118.5 16.231 -4.415 0.650 21
C 205.0 -76.8 -29.4 205.8 -80.8 -30.4 -2.967 -3.619 2.972 5
C 108.3 -144.6 35.1 99.5 -137.0 39.6 -5.788 10.275 -3.912 56
C 103.7 -236.8 137.6 118.9 -247.8 136.3 36.141 14.271 -20.841 210
O 27.5 -285.8 181.8 30.7 -299.0 200.7 -33.269 -20.925 22.033 293
O 260.0 -320.9 136.0 247.5 -287.2 146.3 -2.233 5.218 -6.352 69
C -41.4 -66.5 12.9 -30.2 -88.6 21.5 5.218 -21.750 16.795 342
H -201.4 375.2 48.9 -190.7 366.4 41.7 1.573 -4.257 0.018 27
H -270.9 201.0 96.0 -254.1 218.0 116.3 4.941 2.587 -0.856 55
H -80.2 245.4 108.8 -80.1 233.7 83.2 0.092 -0.946 -2.076 32
H -234.6 35.7 -195.9 -229.6 40.4 -188.2 -0.636 0.219 -2.205 -10
H -262.9 19.1 -26.9 -262.0 23.4 -15.1 -0.435 0.836 0.501 5
H 42.1 159.8 -198.7 33.6 153.9 -204.5 1.384 -2.310 1.765 -4
H 270.9 62.1 -160.6 263.8 68.4 -173.1 -0.351 1.193 -0.389 7
H 300.4 -92.7 -6.9 305.8 -118.5 -15.4 6.252 -2.065 1.183 38
H 236.3 -342.3 218.6 248.0 -358.5 211.3 -0.498 -3.349 7.896 -5
H -109.6 -146.6 89.4 -110.7 -133.4 78.1 1.448 5.141 -4.108 56

Sum of the work: 1527 zJ. Energy above the relaxed shape: 1623 zJ

CP(C)c1cccc(-c2ccc(F)cc2)c1

30
positions, relaxed positions, forces, work
C -172.8 225.3 -236.8 -172.8 225.9 -237.2 1.667 1.694 0.277 0
P -265.6 209.4 -80.3 -267.6 210.9 -80.3 -0.584 0.568 0.229 1
C -175.0 330.5 23.3 -174.0 332.0 21.6 1.496 -0.938 0.168 0
C -197.5 57.5 -11.1 -199.3 53.9 -14.5 -1.541 -2.332 0.248 5
C -288.6 -39.4 37.4 -288.6 -40.6 36.0 0.262 -0.784 0.497 0
C -241.9 -161.8 91.7 -242.0 -160.6 88.8 0.322 2.134 -1.239 3
C -103.8 -186.6 92.2 -105.9 -187.6 91.3 -1.077 -1.459 0.816 1
C -12.3 -94.2 43.2 -14.2 -94.5 41.1 -0.861 0.550 -0.199 1
C 132.1 -122.0 45.0 131.0 -122.7 43.3 -0.472 0.831 -2.375 2
C 193.0 -185.0 151.0 190.0 -185.9 153.0 -1.803 -0.037 1.970 5
C 327.1 -206.1 155.5 326.4 -212.2 156.0 2.434 -2.313 2.252 7
C 405.9 -172.4 46.8 403.3 -174.5 47.4 -1.939 -0.423 1.319 3
F 533.5 -197.1 48.7 535.2 -199.5 49.6 2.943 -0.529 0.263 3
C 350.2 -116.3 -62.0 348.9 -111.8 -63.1 -1.711 3.135 -4.064 10
C 210.3 -87.1 -65.1 212.3 -86.3 -64.4 4.229 -2.679 4.350 5
C -63.2 25.6 -9.6 -62.5 25.5 -10.9 1.828 0.764 0.142 1
H -196.7 323.4 -281.8 -195.3 322.6 -282.3 0.085 -0.584 0.387 0
H -204.8 150.6 -306.7 -204.6 148.0 -306.2 -0.086 -0.826 -0.511 1
H -61.7 222.4 -222.7 -65.1 218.6 -222.3 -1.402 -0.202 -0.265 3
H -195.3 427.8 -15.8 -195.4 432.5 -14.6 -0.186 1.255 -0.270 3
H -64.6 313.9 20.6 -66.3 315.2 17.8 -1.246 0.155 0.090 1
H -209.3 325.8 126.9 -207.3 325.1 124.9 0.014 -0.051 -0.224 0
H -396.9 -21.4 32.2 -394.8 -19.7 33.6 0.915 0.071 0.072 1
H -314.5 -233.5 127.2 -311.9 -233.6 127.1 0.293 -0.193 0.086 0
H -69.4 -283.8 130.0 -70.3 -282.1 130.0 -0.051 0.779 -0.240 1
H 130.1 -211.3 236.0 129.0 -213.0 238.1 0.461 -0.065 -0.167 0
H 373.1 -259.1 242.9 373.0 -260.1 240.7 -0.678 1.140 -1.519 1
H 414.8 -81.0 -146.7 412.4 -84.8 -146.1 -1.111 -1.007 1.442 4
H 171.6 -42.1 -147.0 168.0 -39.4 -151.1 -1.950 2.030 -3.738 14
H 7.5 101.6 -45.5 8.7 98.6 -47.3 -0.252 -0.681 0.207 1

Sum of the work: 77 zJ. Energy above the relaxed shape: 76 zJ